**Computed conformers of C#CNC(=S)NC1CCC1 (isolated molecules, atoms numbered as in the SMILES, hydrogens last, ±0.4 kJ/mol)**

conformer	shape	energy above the lowest (kJ/mol)
1	C2-N3-C4-S5 -180°; N3-C4-N6-C7 178°; C4-N6-C7-C8 175°	0.00
2	C2-N3-C4-S5 179°; N3-C4-N6-C7 -180°; C4-N6-C7-C8 -79°	5.90
3	C2-N3-C4-S5 180°; N3-C4-N6-C7 -180°; C4-N6-C7-C8 -56°	9.66
4	C2-N3-C4-S5 -151°; N3-C4-N6-C7 26°; C4-N6-C7-C8 148°	23.26
5	C2-N3-C4-S5 -1°; N3-C4-N6-C7 3°; C4-N6-C7-C8 -180°	26.78